Electron affinities of radicals (computed, gas phase, 298.15 K, ±1.8 kJ/mol)

radical: anion, electron affinity (kJ/mol)
- C1CC(C2CO2)=N[N]1: C1CC(C2CO2)=N[N-]1, 135
- C#C[C]1CNC1=O: C#C[C-]1CNC1=O, 193
- C#CC1C[N]C1=O: C#CC1C[N-]C1=O, 293
- [C]#CC1CNC1=O: [C-]#CC1CNC1=O, 310